## Reaction enthalpies from bond strengths (computed, isolated molecules, 298.15 K, bond dissociation enthalpies in kJ/mol, ±2 kJ/mol)

CN(C)COC(=O)CS(C)(=O)=O + hydrogen, [H][H] -> CS(=O)(=O)CC=O + CN(C)CO
Broken: C-O in CN(C)COC(=O)CS(C)(=O)=O 432.4, H-H in hydrogen, [H][H] 435.4
Formed: C-H in CS(=O)(=O)CC=O 380.8, O-H in CN(C)CO 438.5
ΔH = 867.8 - 819.3 = 48.5 kJ/mol

CN(C)COC(=O)C[N+](=O)[O-] + hydrogen chloride, Cl -> CN(C)CCl + O=C(O)C[N+](=O)[O-]
Broken: C-O in CN(C)COC(=O)C[N+](=O)[O-] 377.3, Cl-H in hydrogen chloride, Cl 431.1
Formed: C-Cl in CN(C)CCl 342.6, O-H in O=C(O)C[N+](=O)[O-] 470.7
ΔH = 808.4 - 813.3 = -4.9 kJ/mol

COC(=O)CC(=O)OCC(C)(C)C + hydrogen bromide, Br -> bromomethane, CBr + CC(C)(C)COC(=O)CC(=O)O
Broken: C-O in COC(=O)CC(=O)OCC(C)(C)C 371.8, Br-H in hydrogen bromide, Br 364.7
Formed: C-Br in bromomethane, CBr 293.5, O-H in CC(C)(C)COC(=O)CC(=O)O 464.4
ΔH = 736.5 - 757.9 = -21.4 kJ/mol